# Heats of reaction (computed, isolated molecules, 298.15 K, ±0.03 eV)

reaction: type | ΔH (eV)
- ethane, CC + Cc1ccc(Cl)s1 -> CCc1ccc(Cl)s1 + methane, C: reverse of the exchange of groups with methane | -0.116
- C=CC(SC=CCO)N(C)C + hydrogen chloride, Cl -> C=CC(SC=CCCl)N(C)C + water, O: reverse of the exchange of chlorine for hydroxyl | -0.299
- NC(=O)C(O)(Cl)C(O)Cc1ccncc1 + hydrogen chloride, Cl -> NC(=O)C(O)C(O)Cc1ccncc1 + chlorine, ClCl: reverse of the chlorination of a saturated carbon | 1.407
- CN1CC(C(O)(C#N)c2nn[nH]n2)CS1 -> CN1CC(C(=O)c2nn[nH]n2)CS1 + hydrogen cyanide, C#N: reverse of the addition of hydrogen cyanide to the carbonyl group | 0.424
- COC1=CCCC(C2CC2)C1 + water, O -> COC1CC(C2CC2)CCC1O: reverse of the loss of water | -0.346
- N#CC(O)c1ccc(O)o1 -> O=Cc1ccc(O)o1 + hydrogen cyanide, C#N: reverse of the addition of hydrogen cyanide to the carbonyl group | 0.334
- CCC(C)(C)C + CN(C=O)CCl -> CN(CCl)C(=O)CC(C)(C)C + methane, C: reverse of the exchange of groups with methane | -0.314
- acetylene, C#C + CCCC(Br)SC -> C#CCCC(Br)SC + methane, C: reverse of the exchange of groups with methane | -0.326
- N=C=NC(O)Cl + hydrogen chloride, Cl -> N=C=NCO + chlorine, ClCl: reverse of the chlorination of a saturated carbon | 1.404
- ethane, CC + CCOC=S -> CCOC(C)=S + methane, C: reverse of the exchange of groups with methane | -0.379
- COCCCC(Cl)CCl + hydrogen chloride, Cl -> COCCCCCCl + chlorine, ClCl: reverse of the chlorination of a saturated carbon | 1.314
- Nc1nnnn1CCl + hydrogen chloride, Cl -> Cn1nnnc1N + chlorine, ClCl: reverse of the chlorination of a saturated carbon | 1.178